Bonds broken and formed (calculated, gas phase, 298.15 K, bond dissociation enthalpies in kJ/mol, ±2 kJ/mol):

COC(=O)c1coc(SC)n1 + hydrogen sulfide (S) → methanethiol (CS) + CSc1nc(C(=O)O)co1; broken C-O in COC(=O)c1coc(SC)n1 370.5, S-H in hydrogen sulfide (S) 380.5; formed C-S in methanethiol (CS) 311.1, O-H in CSc1nc(C(=O)O)co1 463.5; ΔH 751.0 - 774.6 = -23.6 kJ/mol

O=CCNC(=O)CC=O + hydrogen chloride (Cl) → O=CCCl + O=CCNC=O; broken C-C in O=CCNC(=O)CC=O 338.7, Cl-H in hydrogen chloride (Cl) 431.1; formed C-Cl in O=CCCl 312.3, C-H in O=CCNC=O 397.7; ΔH 769.8 - 710.0 = 59.8 kJ/mol